# Computed geometry (gas phase, Å, at the energy minimum)

## COc1cc(OCS)cc(S(C)(=O)=O)c1, C9H12O4S2

27
COc1cc(OCS)cc(S(C)(=O)=O)c1
H -1.5543 -1.2691 -0.6140
C -2.2425 2.0573 -1.1090
H 2.4359 2.7937 1.5470
C 0.4154 0.9725 1.0240
H 2.6590 -1.4582 0.2679
S -0.8399 -2.6332 -3.0150
C 1.6310 0.2907 0.9589
C 0.5831 -1.5130 -0.2555
H -2.2044 1.3100 -1.8967
S -2.2302 1.2393 0.4578
H -1.3924 2.7312 -1.1624
C -0.3222 -3.3639 -1.4411
C 2.7222 1.9738 2.2069
C -0.6472 -0.8599 -0.1998
C -0.6911 0.3722 0.4380
H 2.0184 1.9113 3.0374
H 0.2985 1.9207 1.5235
H -1.1981 -3.3534 -0.7928
H -0.0121 -4.3889 -1.6057
O -3.2890 0.2730 0.4500
O 0.7782 -2.7331 -0.8300
O -2.1649 2.2446 1.4778
H 3.7222 2.1467 2.5886
C 1.7130 -0.9391 0.3127
H -3.1770 2.6129 -1.1497
H 0.2032 -3.0846 -3.7185
O 2.7854 0.7464 1.4996

Rotational constants (GHz): 0.514, 0.379, 0.239

## C=CCOC/C=C/C(C)C, C9H16O

26
C=CCOC/C=C/C(C)C
H 0.8312 -1.7827 -1.9187
C -0.5585 1.1222 1.4776
C 0.7074 3.5610 -0.9475
C -0.3541 -2.4001 -0.2056
H 0.7846 1.4492 -0.7066
C 0.7005 2.3461 -0.0809
H 0.8397 -1.1784 1.1877
H 0.5755 -3.5287 -1.8077
H 1.5960 3.6834 -1.5560
H -1.3621 1.3104 2.1887
O -0.4735 2.3024 0.6945
C -0.2767 4.4539 -1.0110
H 1.7199 -2.7335 -0.7270
H -1.2971 -2.2508 -0.7376
C 0.7573 -2.6229 -1.2294
H -0.2048 5.3095 -1.6660
C -0.8595 -0.0899 0.6531
H 0.4282 -3.7795 1.2683
H -1.7734 -0.0539 0.0681
H -0.6905 -4.5163 0.1213
H 1.5809 2.3563 0.5772
H -1.3046 -3.4849 1.4194
H -1.1659 4.3414 -0.4096
C -0.0778 -1.1682 0.6012
C -0.4930 -3.6177 0.7057
H 0.3702 0.9720 2.0408

Rotational constants (GHz): 2.899, 0.482, 0.437

## C=CCOC/C=C\C(C)C, C9H16O

26
C=CCOC/C=C\C(C)C
H -2.3068 -2.2670 -1.6745
H 0.1713 0.2480 -1.0249
H 0.8719 2.0118 -2.6440
H -2.2271 -0.7447 -0.6303
H 2.2575 1.3834 -1.7411
H -1.6546 1.5509 0.0767
H -1.0672 -3.5070 0.0312
C 1.3242 1.9383 -1.6546
H 2.3462 -1.7388 0.9895
O 0.5123 -2.0899 1.7181
C 1.3962 0.1306 1.3676
H 1.0518 -1.3641 -0.1495
C -0.9574 2.0185 -0.6187
H -1.4242 2.0537 -1.6035
H 1.0794 2.1751 1.1836
C -1.9800 -1.7909 -0.7611
C -0.8661 -1.8614 1.4748
H 1.5630 2.9489 -1.3183
H 1.7948 0.2669 2.3665
H -1.3851 -2.3352 2.3076
H -0.7950 3.0459 -0.2872
C 0.9767 1.2078 0.6973
H -1.0942 -0.7902 1.4944
C -1.3138 -2.4614 0.1774
C 0.3685 1.2616 -0.6732
C 1.3578 -1.2908 0.8964

Rotational constants (GHz): 1.677, 0.862, 0.665

## O=C(O)c1ccc(Cc2ccccc2)[nH]1, C12H11NO2

26
O=C(O)c1ccc(Cc2ccccc2)[nH]1
O 4.2148 -2.2127 0.3756
C -3.4788 -0.1592 0.7915
C -1.6638 0.3006 -1.2602
H -4.5406 -1.3743 -0.6226
C -0.2486 1.7745 0.2160
H 0.5936 -0.7311 1.0897
C 2.5199 -0.6132 0.2645
H 4.1266 0.3054 -0.8985
C -2.7683 -0.5109 -1.4787
C -2.3700 0.6568 1.0067
H 2.3292 2.3271 -1.1960
C -1.4566 0.8985 -0.0153
C -3.6809 -0.7423 -0.4518
C 2.9561 -1.9085 0.7480
H 4.3944 -3.0843 0.7487
C 1.0415 1.0446 0.0243
C 2.1913 1.4061 -0.6563
H -2.2174 1.1136 1.9764
C 3.1280 0.3599 -0.5028
H -0.2952 2.1875 1.2261
O 2.2720 -2.6497 1.4183
N 1.2589 -0.1774 0.5765
H -0.9490 0.4698 -2.0558
H -2.9182 -0.9658 -2.4477
H -4.1799 -0.3360 1.5947
H -0.2591 2.6210 -0.4713

Rotational constants (GHz): 1.158, 0.328, 0.290

## COc1ccc(CP)cc1, C8H11OP

21
COc1ccc(CP)cc1
H 0.7320 1.1353 1.8851
H -1.6566 0.6864 -3.0097
H -3.0656 -1.2484 -1.5607
H 2.8963 0.6356 2.4472
C 1.2999 -0.4988 0.5966
C 0.5430 0.6092 0.9625
O 2.3141 -1.0201 1.3393
C -0.4749 1.0530 0.1187
C 1.0348 -1.1472 -0.6106
P -3.5311 0.0846 -1.6230
H -1.0575 1.9170 0.4134
C -0.7569 0.4159 -1.0830
C 0.0199 -0.6928 -1.4333
H -0.1748 -1.2070 -2.3661
C -1.8812 0.8768 -1.9595
C 2.5773 -0.3995 2.5813
H 1.6994 -0.4266 3.2290
H -2.0317 1.9529 -1.8620
H 1.6379 -2.0011 -0.8829
H -3.5049 0.2434 -0.2190
H 3.3805 -0.9687 3.0368

Rotational constants (GHz): 3.324, 0.504, 0.475

## FC(F)(F)[C@H]1CC[C@@H]([C@@H]2CO2)CC1, C9H13F3O

26
FC(F)(F)[C@H]1CC[C@@H]([C@@H]2CO2)CC1
C 0.5885 1.1351 -0.9775
F 0.4709 -3.7313 -0.9624
H -1.8925 2.8695 1.7900
H 1.7975 -0.1746 0.2470
F 1.7579 -2.7651 0.4699
H 0.1136 -1.3936 -1.9803
C -0.2522 1.4716 1.3579
C 0.4729 -1.3706 -0.9470
H 0.2622 1.1791 -2.0202
H 2.2145 -0.1987 -1.4548
C 1.2436 -2.6537 -0.7639
H 1.2291 2.0002 -0.8055
C -1.0244 2.3745 2.2082
H -1.2270 2.1015 -0.3823
H 0.3202 0.6941 1.8539
C -1.5134 -0.0221 -0.2171
H -1.0215 2.2432 3.2825
H -2.3497 0.0219 0.4829
F 2.2675 -2.7465 -1.6235
C 1.3766 -0.1534 -0.7603
C -0.6443 1.2297 -0.0751
C -0.7274 -1.3137 -0.0041
O 0.2265 2.7881 1.6485
H -1.9419 -0.0336 -1.2227
H -1.3747 -2.1739 -0.1709
H -0.3728 -1.3777 1.0267

Rotational constants (GHz): 1.741, 0.404, 0.392